## Enthalpies of isomers of C7H11BO3 (calculated, gas phase, 298.15 K, from a machine-learned potential, ±2 kJ/mol)

isomer	relative enthalpy (kJ/mol)
C=C/C=C/O[C@@H](C=C)B(O)O	183
C#CCC[C@@H](CC=O)B(O)O	173
CC#CC[C@@H](CC=O)B(O)O	155
CC#C[C@@H](CC=O)CB(O)O	152
CO/C=C/C=C/C=C/B(O)O	150
O=C[C@@H](/C=C/B(O)O)C1CC1	150
O=C=C(CB(O)O)C1CCC1	142
CC(=O)C[C@@H]1C=C(B(O)O)C1	116
CO[C@H]1C=C[C@@H](B(O)O)C=C1	106
CC(=O)C/C=C/C=C/B(O)O	73
CC(=O)[C@@H]1CCC=C1B(O)O	2
CC(C)c1ccc(B(O)O)o1	0